Calculated conformers (isolated molecules, atoms numbered as in the SMILES, hydrogens last, ±0.1 kcal/mol)

O=C[C@@H]1CCC(=O)[C@H]([N+](=O)[O-])C1

{"conformer": "1", "shape": "O1-C2-C3-C4 125°; C6-C8-N9-O10 -87°", "delta_e_kcal_per_mol": 0.00}
{"conformer": "2", "shape": "O1-C2-C3-C4 132°; C6-C8-N9-O10 -9°", "delta_e_kcal_per_mol": 1.63}
{"conformer": "3", "shape": "O1-C2-C3-C4 -3°; C6-C8-N9-O10 95°", "delta_e_kcal_per_mol": 2.99}
{"conformer": "4", "shape": "O1-C2-C3-C4 -127°; C6-C8-N9-O10 99°", "delta_e_kcal_per_mol": 4.62}

C#CCC[C@@](N)(O)CC#C

{"conformer": "1", "shape": "C2-C3-C4-C5 70°; C3-C4-C5-N6 -74°; C4-C5-N6-H16 60°; C4-C5-O7-H18 173°; C4-C5-C8-C9 -177°", "delta_e_kcal_per_mol": 0.00}
{"conformer": "2", "shape": "C2-C3-C4-C5 -173°; C3-C4-C5-N6 64°; C4-C5-N6-H16 176°; C4-C5-O7-H18 67°; C4-C5-C8-C9 -60°", "delta_e_kcal_per_mol": 0.20}
{"conformer": "3", "shape": "C2-C3-C4-C5 74°; C3-C4-C5-N6 -71°; C4-C5-N6-H16 170°; C4-C5-O7-H18 73°; C4-C5-C8-C9 -68°", "delta_e_kcal_per_mol": 0.46}
{"conformer": "4", "shape": "C2-C3-C4-C5 -173°; C3-C4-C5-N6 -60°; C4-C5-N6-H16 178°; C4-C5-O7-H18 70°; C4-C5-C8-C9 -66°", "delta_e_kcal_per_mol": 0.55}
{"conformer": "5", "shape": "C2-C3-C4-C5 82°; C3-C4-C5-N6 59°; C4-C5-N6-H16 177°; C4-C5-O7-H18 72°; C4-C5-C8-C9 -66°", "delta_e_kcal_per_mol": 0.70}

CC(=O)CC(=S)Cc1ccc([N+](=O)[O-])cc1

{"conformer": "1", "shape": "C1-C2-C4-C5 99°; C2-C4-C5-S6 -107°; C4-C5-C7-C8 64°; C5-C7-C8-C9 78°; C10-C11-N12-O13 -180°", "delta_e_kcal_per_mol": 0.00}
{"conformer": "2", "shape": "C1-C2-C4-C5 -172°; C2-C4-C5-S6 119°; C4-C5-C7-C8 -48°; C5-C7-C8-C9 105°; C10-C11-N12-O13 0°", "delta_e_kcal_per_mol": 0.61}

N#Cc1ccc(C2=C[C@@H]2c2ccc(Cl)cc2)cc1

{"conformer": "1", "shape": "C5-C6-C7-C8 169°; C8-C9-C10-C11 149°", "delta_e_kcal_per_mol": 0.00}
{"conformer": "2", "shape": "C5-C6-C7-C8 172°; C8-C9-C10-C11 148°", "delta_e_kcal_per_mol": 0.00}

F/C=C/C1CCC1

{"conformer": "1", "shape": "C2-C3-C4-C5 128°", "delta_e_kcal_per_mol": 0.00}
{"conformer": "2", "shape": "C2-C3-C4-C5 131°", "delta_e_kcal_per_mol": 1.13}
{"conformer": "3", "shape": "C2-C3-C4-C5 -108°", "delta_e_kcal_per_mol": 1.81}
{"conformer": "4", "shape": "C2-C3-C4-C5 54°", "delta_e_kcal_per_mol": 2.57}

F/C=C\C1CCC1

{"conformer": "1", "shape": "C2-C3-C4-C5 128°", "delta_e_kcal_per_mol": 0.00}
{"conformer": "2", "shape": "C2-C3-C4-C5 -131°", "delta_e_kcal_per_mol": 1.15}
{"conformer": "3", "shape": "C2-C3-C4-C5 52°", "delta_e_kcal_per_mol": 1.57}